Vibrations (calculated, isolated molecules, harmonic)

FC/C=N/CCc1ccccc1, C10H12FN

Harmonic vibrations (cm^-1): 26, 31, 65, 102, 127, 137, 266, 287, 361, 390, 411, 495, 502, 526, 590, 629, 712, 765, 783, 855, 861, 880, 928, 987, 988, 1005, 1020, 1032, 1047, 1051, 1065, 1090, 1108, 1153, 1173, 1199, 1221, 1232, 1252, 1262, 1332, 1349, 1361, 1369, 1380, 1420, 1485, 1490, 1505, 1506, 1534, 1632, 1654, 1731, 2988, 3031, 3051, 3056, 3090, 3104, 3136, 3166, 3175, 3186, 3194, 3207
Zero-point energy: 525 kJ/mol
Entropy at 298.15 K (vibrations below 60 cm^-1 counted as 60): 445.5 J/(mol K)
Rotational constants (GHz): 1.269, 0.593, 0.476

FC/C=N/CF, C3H5F2N

Harmonic vibrations (cm^-1): 68, 141, 205, 254, 381, 459, 665, 856, 1007, 1043, 1067, 1099, 1112, 1158, 1264, 1295, 1356, 1408, 1431, 1505, 1507, 1742, 3059, 3076, 3111, 3131, 3137
Zero-point energy: 219 kJ/mol
Entropy at 298.15 K (vibrations below 60 cm^-1 counted as 60): 335.6 J/(mol K)
Rotational constants (GHz): 10.650, 1.550, 1.407

FC/C=N\CF, C3H5F2N

Harmonic vibrations (cm^-1): 84, 140, 198, 324, 416, 439, 725, 797, 1000, 1017, 1067, 1071, 1080, 1110, 1274, 1296, 1366, 1417, 1428, 1491, 1504, 1752, 3076, 3089, 3123, 3132, 3148
Zero-point energy: 219 kJ/mol
Entropy at 298.15 K (vibrations below 60 cm^-1 counted as 60): 331.5 J/(mol K)
Rotational constants (GHz): 7.753, 2.113, 1.696

FC/N=C/CC(F)(F)F, C4H5F4N

Harmonic vibrations (cm^-1): 45, 63, 85, 213, 243, 272, 330, 381, 442, 542, 554, 661, 688, 841, 882, 981, 1017, 1058, 1109, 1116, 1176, 1192, 1284, 1294, 1313, 1372, 1410, 1425, 1471, 1504, 1738, 3075, 3077, 3113, 3133, 3151
Zero-point energy: 253 kJ/mol
Entropy at 298.15 K (vibrations below 60 cm^-1 counted as 60): 394.0 J/(mol K)
Rotational constants (GHz): 3.793, 0.717, 0.689

FC/N=C\CCc1ccccc1, C10H12FN

Harmonic vibrations (cm^-1): 42, 43, 72, 80, 123, 202, 241, 317, 353, 411, 441, 488, 513, 566, 623, 629, 712, 767, 780, 858, 866, 868, 924, 984, 988, 996, 1007, 1019, 1024, 1050, 1065, 1099, 1107, 1115, 1174, 1200, 1204, 1228, 1238, 1295, 1327, 1346, 1366, 1368, 1420, 1431, 1488, 1492, 1497, 1502, 1534, 1632, 1655, 1724, 3032, 3043, 3047, 3085, 3094, 3096, 3108, 3166, 3177, 3189, 3198, 3211
Zero-point energy: 526 kJ/mol
Entropy at 298.15 K (vibrations below 60 cm^-1 counted as 60): 441.4 J/(mol K)
Rotational constants (GHz): 1.180, 0.757, 0.573

N#CC/C=N/CCO, C5H8N2O

Harmonic vibrations (cm^-1): 32, 96, 116, 128, 218, 303, 343, 357, 425, 468, 546, 571, 838, 881, 910, 958, 994, 1077, 1095, 1112, 1135, 1226, 1236, 1268, 1312, 1369, 1386, 1406, 1438, 1464, 1483, 1518, 1732, 2301, 3002, 3016, 3039, 3060, 3088, 3110, 3131, 3810
Zero-point energy: 341 kJ/mol
Entropy at 298.15 K (vibrations below 60 cm^-1 counted as 60): 388.3 J/(mol K)
Rotational constants (GHz): 5.438, 0.755, 0.741